Torsional energies (calculated, gas phase, the rest relaxed at each angle, atoms numbered as in the SMILES, hydrogens last, machine-learned potential, ±0.4 kJ/mol):

**CSC[C@@H](F)Br**

| C1-S2-C3-C4 angle (degrees) | torsional energy (kJ/mol) |
| --- | --- |
| -150 | 12.3 |
| -120 | 9.9 |
| -90 | 0.7 |
| -60 | 3.1 |
| -30 | 14.5 |
| 0 | 21.6 |
| 30 | 14.3 |
| 60 | 6.9 |
| 90 | 5.3 |
| 120 | 9.4 |
| 150 | 9.3 |
| 180 | 9.7 |

**C#CCc1cccc(CCl)c1**

| C2-C3-C4-C5 angle (degrees) | torsional energy (kJ/mol) |
| --- | --- |
| -150 | 0.3 |
| -120 | 1.5 |
| -90 | 2.1 |
| -60 | 1.7 |
| -30 | 0.6 |
| 0 | 0.3 |
| 30 | 0.6 |
| 60 | 1.7 |
| 90 | 2.1 |
| 120 | 1.5 |
| 150 | 0.3 |
| 180 | 0.0 |

**C=C(C)C(C)=C=O**

| C1-C2-C4-C5 angle (degrees) | torsional energy (kJ/mol) |
| --- | --- |
| -150 | 14.1 |
| -120 | 18.3 |
| -90 | 25.9 |
| -60 | 23.6 |
| -30 | 8.3 |
| 0 | 0.0 |
| 30 | 8.3 |
| 60 | 23.6 |
| 90 | 25.9 |
| 120 | 18.3 |
| 150 | 14.1 |
| 180 | 16.0 |

**CC[C@@H]1CCOC1=O**

| C1-C2-C3-C4 angle (degrees) | torsional energy (kJ/mol) |
| --- | --- |
| -150 | 5.6 |
| -120 | 11.1 |
| -90 | 4.0 |
| -60 | 0.0 |
| -30 | 10.5 |
| 0 | 16.8 |
| 30 | 7.0 |
| 60 | 1.6 |
| 90 | 10.8 |
| 120 | 22.8 |
| 150 | 16.4 |
| 180 | 3.7 |

**CC(=O)/N=C/c1ccncc1**

| C1-C2-N4-C5 angle (degrees) | torsional energy (kJ/mol) |
| --- | --- |
| -150 | 0.6 |
| -120 | 1.1 |
| -90 | 5.1 |
| -60 | 10.8 |
| -30 | 18.6 |
| 0 | 22.0 |
| 30 | 18.6 |
| 60 | 10.8 |
| 90 | 5.1 |
| 120 | 1.1 |
| 150 | 0.6 |
| 180 | 4.0 |